## Computed conformers (isolated molecules, atoms numbered as in the SMILES, hydrogens last, ±0.4 kJ/mol)

### CC(=O)N/C=C\[C@@H](C=O)Cc1ccccc1

conformer,shape,energy above the lowest (kJ/mol)
1,C1-C2-N4-C5 -172°; C2-N4-C5-C6 -178°; C5-C6-C7-C8 143°; C6-C7-C8-O9 126°; C6-C7-C10-C11 68°,0.0
2,C1-C2-N4-C5 177°; C2-N4-C5-C6 175°; C5-C6-C7-C8 69°; C6-C7-C8-O9 -92°; C6-C7-C10-C11 178°; hydrogen bond N4-H···O9 2.06 Å,0.2
3,C1-C2-N4-C5 177°; C2-N4-C5-C6 176°; C5-C6-C7-C8 67°; C6-C7-C8-O9 -95°; C6-C7-C10-C11 62°; hydrogen bond N4-H···O9 2.08 Å,2.5
4,C1-C2-N4-C5 -178°; C2-N4-C5-C6 -178°; C5-C6-C7-C8 -60°; C6-C7-C8-O9 92°; C6-C7-C10-C11 172°; hydrogen bond N4-H···O9 2.00 Å,2.9
5,C1-C2-N4-C5 -176°; C2-N4-C5-C6 -177°; C5-C6-C7-C8 -61°; C6-C7-C8-O9 96°; C6-C7-C10-C11 65°; hydrogen bond N4-H···O9 2.04 Å,3.7

### CCOc1ncc(C#C[C@@H]2CCC[C@H](NN)C2)[nH]1

conformer,shape,energy above the lowest (kJ/mol)
1,C1-C2-O3-C4 -80°; C2-O3-C4-N5 -4°; C13-C14-N15-N16 78°; C14-N15-N16-H34 -82°; C9 on C10 axial; N15 on C14 axial,0.0
2,C1-C2-O3-C4 79°; C2-O3-C4-N5 5°; C13-C14-N15-N16 177°; C14-N15-N16-H34 90°; C9 on C10 equatorial; N15 on C14 equatorial,1.2
3,C1-C2-O3-C4 180°; C2-O3-C4-N5 0°; C13-C14-N15-N16 -57°; C14-N15-N16-H34 91°; C9 on C10 equatorial; N15 on C14 equatorial,3.6
4,C1-C2-O3-C4 -179°; C2-O3-C4-N5 0°; C13-C14-N15-N16 -56°; C14-N15-N16-H34 92°; C9 on C10 equatorial; N15 on C14 equatorial,3.7
5,C1-C2-O3-C4 -80°; C2-O3-C4-N5 -3°; C13-C14-N15-N16 -59°; C14-N15-N16-H34 -86°; C9 on C10 equatorial; N15 on C14 equatorial,5.3

### O=N[C@@H](CCC(=O)O)c1ccccc1

conformer,shape,energy above the lowest (kJ/mol)
1,O1-N2-C3-C4 114°; N2-C3-C4-C5 169°; C3-C4-C5-C6 65°; C4-C5-C6-O7 3°; C5-C6-O8-H20 -180°,0.0
2,O1-N2-C3-C4 109°; N2-C3-C4-C5 -69°; C3-C4-C5-C6 -70°; C4-C5-C6-O7 -5°; C5-C6-O8-H20 179°,0.8
3,O1-N2-C3-C4 115°; N2-C3-C4-C5 180°; C3-C4-C5-C6 -179°; C4-C5-C6-O7 5°; C5-C6-O8-H20 -179°,2.3
4,O1-N2-C3-C4 122°; N2-C3-C4-C5 -66°; C3-C4-C5-C6 -180°; C4-C5-C6-O7 -4°; C5-C6-O8-H20 179°,3.7

### NCc1c[nH]c(Cl)c1/C=C/c1cnno1

conformer,shape,energy above the lowest (kJ/mol)
1,H16-N1-C2-C3 172°; N1-C2-C3-C4 -110°; C6-C8-C9-C10 164°; C9-C10-C11-C12 175°,0.0
2,H16-N1-C2-C3 53°; N1-C2-C3-C4 109°; C6-C8-C9-C10 174°; C9-C10-C11-C12 180°,4.0
3,H16-N1-C2-C3 -175°; N1-C2-C3-C4 111°; C6-C8-C9-C10 -167°; C9-C10-C11-C12 -5°,4.9
4,H16-N1-C2-C3 -62°; N1-C2-C3-C4 119°; C6-C8-C9-C10 14°; C9-C10-C11-C12 -180°,5.6
5,H16-N1-C2-C3 60°; N1-C2-C3-C4 -120°; C6-C8-C9-C10 -16°; C9-C10-C11-C12 -9°,8.2

### OC[C@@H]1CCC[C@@H]1Br

conformer,shape,energy above the lowest (kJ/mol)
1,H9-O1-C2-C3 -80°; O1-C2-C3-C4 174°,0.0
2,H9-O1-C2-C3 -170°; O1-C2-C3-C4 -177°,2.7
3,H9-O1-C2-C3 79°; O1-C2-C3-C4 60°,4.7
4,H9-O1-C2-C3 175°; O1-C2-C3-C4 -66°,6.3
5,H9-O1-C2-C3 70°; O1-C2-C3-C4 -179°,6.7

### C[C@@H](C#N)O[C@@H]1CCS[C@@H](CCC2CCC2)C1

conformer,shape,energy above the lowest (kJ/mol)
1,C1-C2-O5-C6 171°; C2-O5-C6-C7 -82°; S9-C10-C11-C12 -178°; C10-C11-C12-C13 56°; C11-C12-C13-C14 166°; O5 on C6 axial; C11 on C10 equatorial,0.0
2,C1-C2-O5-C6 169°; C2-O5-C6-C7 -86°; S9-C10-C11-C12 -142°; C10-C11-C12-C13 -57°; C11-C12-C13-C14 -171°; O5 on C6 axial; C11 on C10 equatorial,8.4
3,C1-C2-O5-C6 148°; C2-O5-C6-C7 -175°; S9-C10-C11-C12 -62°; C10-C11-C12-C13 -67°; C11-C12-C13-C14 -178°,18.1
4,C1-C2-O5-C6 150°; C2-O5-C6-C7 -171°; S9-C10-C11-C12 -60°; C10-C11-C12-C13 179°; C11-C12-C13-C14 -68°,18.4
5,C1-C2-O5-C6 -102°; C2-O5-C6-C7 -171°; S9-C10-C11-C12 -69°; C10-C11-C12-C13 175°; C11-C12-C13-C14 49°; O5 on C6 equatorial; C11 on C10 axial,19.7